Computed geometry (gas phase, Å, at the energy minimum)

C=C(/C=C\C(=O)OC)C(N)=O, C7H9NO3:

20
C7H9NO3
H -0.40 2.24 1.60
H 2.92 -0.72 1.46
C -2.46 0.13 -1.82
O 0.36 -0.88 0.99
C 2.51 -0.27 2.36
C -1.32 0.34 -1.17
H -0.92 -2.19 -1.49
C 0.52 0.28 1.28
H 2.04 -1.04 2.96
C -0.06 -0.36 -1.61
N -0.21 -1.66 -1.97
C -1.23 1.36 -0.12
H 0.65 -2.15 -2.14
H -2.52 -0.59 -2.62
O 1.55 0.74 2.00
H -1.92 2.20 -0.23
C -0.41 1.39 0.93
H -3.35 0.69 -1.58
H 3.27 0.25 2.92
O 0.99 0.25 -1.74

Rotational constants (GHz): 1.972, 0.791, 0.658

C=C(/C=C/C(=O)OC)OC, C7H10O3:

20
C7H10O3
C -0.58 -0.09 -0.39
C 0.10 0.64 0.51
H -3.95 -0.85 -3.01
C -3.67 -0.08 -2.30
C 1.40 0.28 1.04
H 1.55 1.97 2.25
O -2.40 -0.46 -1.78
H 3.34 -2.26 0.55
H 3.12 -1.45 2.11
C 3.14 -1.31 1.03
O -2.45 1.39 -0.52
H -0.19 -1.01 -0.79
H -0.33 1.56 0.86
H -4.40 -0.02 -1.49
H -3.61 0.89 -2.79
C 2.04 1.06 1.93
C -1.89 0.39 -0.87
H 3.00 0.83 2.35
H 3.91 -0.59 0.77
O 1.87 -0.90 0.55

Rotational constants (GHz): 3.754, 0.533, 0.470